## Bracelet cut from lithium fluoride, Li19F19, calculated

Root-mean-square spreads of the atoms along three axes (Å): as cut 4.5 × 2.9 × 1.0, relaxed 7.1 × 1.3 × 1.1

Energy released: 27.8 eV, ±2%

As cut (Å):
Li (-5.86, -1.96, -0.00); Li (-5.86, 0.01, -1.94); F (-5.87, 0.02, -0.02); F (-5.89, 1.94, -1.94); Li (-5.83, 1.98, 0.00); Li (-3.93, -3.89, -0.00); F (-3.92, -1.94, 0.01); F (-3.94, 1.97, -0.01); F (-3.93, 3.91, -2.00); Li (-3.94, 3.91, -0.02); Li (-1.97, 3.89, -1.98); F (-1.98, 3.92, -0.02); F (-1.96, 5.88, -1.99); Li (-1.94, 5.86, 0.02); Li (0.02, 5.88, -1.92); F (-0.01, 5.93, -0.02); Li (1.96, 3.93, -1.95); F (1.96, 3.92, 0.03); F (1.98, 5.91, -1.98); Li (1.96, 5.91, -0.00); F (3.91, -3.95, -1.97); Li (3.90, -3.92, 0.00); Li (3.94, -1.94, -1.96); F (3.90, -1.97, -0.01); F (3.94, 0.05, -1.96); Li (3.92, -0.01, -0.04); F (3.91, 2.01, -0.02); F (3.93, 3.94, -1.95); Li (3.92, 3.94, -0.00); F (5.87, -1.98, -1.96); Li (5.87, -1.97, 0.00); Li (5.90, -0.02, -1.97); F (5.90, -0.01, -0.04); Li (5.89, 0.02, 1.99); F (5.86, 1.95, -1.96); Li (5.88, 1.97, -0.03); F (7.84, -0.05, -2.01); Li (7.87, 0.02, -0.01)

Relaxed (Å):
Li -6.72 7.30 2.42
Li -7.40 9.28 0.32
F -7.92 8.80 1.90
F -6.28 8.91 -0.85
Li -5.19 7.63 -0.47
Li -8.52 8.39 3.48
F -7.54 7.14 3.95
F -5.51 6.88 1.23
F -3.81 6.57 -0.82
Li -4.12 5.84 0.84
Li -2.47 5.44 -0.90
F -2.78 4.70 0.81
F -1.07 4.42 -1.25
Li -1.38 3.70 0.45
Li 0.19 3.21 -1.36
F -0.10 2.49 0.35
Li 2.51 0.67 -2.03
F 2.25 -0.02 -0.32
F 1.42 2.04 -1.83
Li 1.14 1.32 -0.11
F 5.22 -5.39 -2.00
Li 6.90 -4.91 -1.63
Li 5.54 -4.63 -3.62
F 7.19 -3.83 -0.26
F 4.22 -3.44 -3.53
Li 4.01 -4.09 -1.85
F 4.11 -2.87 -0.55
F 3.62 -0.60 -2.54
Li 3.38 -1.27 -0.86
F 7.27 -4.28 -3.32
Li 8.12 -2.32 -0.50
Li 7.75 -2.58 -3.41
F 6.66 -1.21 -0.32
Li 5.78 -2.73 0.02
F 6.38 -1.38 -3.49
Li 4.63 -1.70 -3.50
F 8.62 -1.75 -2.08
Li 7.10 -0.73 -1.99

## Car cut from potassium bromide, K27Br27

Root-mean-square spreads of the atoms along three axes (Å): as cut 6.2 × 4.1 × 3.0, relaxed 4.4 × 3.5 × 2.7

Energy released: 10.3 eV, ±2%